# Conformers of CN(/C=C\[SiH3])Cc1ccccc1 (computed, isolated molecules, atoms numbered as in the SMILES, hydrogens last, ±0.4 kJ/mol)

conformer: shape | ΔE (kJ/mol)
1: C1-N2-C3-C4 -5°; C1-N2-C6-C7 -62°; N2-C6-C7-C8 -42° | 0.0
2: C1-N2-C3-C4 5°; C1-N2-C6-C7 61°; N2-C6-C7-C8 51° | 0.3